Computed isomers (gas phase, 298.15 K)

**C5H5N3O3 (±0.02 eV)**

| isomer | ΔH relative to the lowest isomer listed (eV) |
| --- | --- |
| COC(=O)c1ncnnc1O | 1.888 |
| CC(=O)c1cc([N+](=O)[O-])n[nH]1 | 4.110 |
| N#CC[C@](O)(C#N)C[N+](=O)[O-] | 4.336 |
| COc1ccnc([N+](=O)[O-])n1 | 4.026 |
| O=[N+]([O-])c1cncc(NO)c1 | 5.379 |
| CC(=O)c1c[nH]c([N+](=O)[O-])n1 | 3.613 |
| O=[N+]([O-])c1cnc(CO)nc1 | 3.979 |
| N#C[C@H]1CC(=O)N([N+](=O)[O-])C1 | 4.376 |
| NC(=O)c1cc(C(=O)O)[nH]n1 | 0.000 |
| COc1ccc([N+](=O)[O-])nn1 | 5.049 |
| O=C(O)c1cc(/C=N/O)n[nH]1 | 2.251 |
| CC(=O)c1nc([N+](=O)[O-])c[nH]1 | 3.453 |

**C5H7NO2 (±0.008 eV)**

| isomer | ΔH relative to the lowest isomer listed (eV) |
| --- | --- |
| C=C(/C=C\O)C(N)=O | 0.000 |
| C=C(/C=C/O)C(N)=O | 0.225 |